## Computed electron affinities of radicals (gas phase, 298.15 K, ±2 kJ/mol)

radical: anion | electron affinity (kJ/mol)
[O]Cc1nc2ccc(C(=O)O)cc2[nH]1: O=C(O)c1ccc2nc(C[O-])[nH]c2c1 | 291
[O]C(=O)c1ccc2nc(CO)[nH]c2c1: O=C([O-])c1ccc2nc(CO)[nH]c2c1 | 348
O=C(O)c1ccc2c(c1)[N]C(CO)=N2: O=C(O)c1ccc2nc(CO)[n-]c2c1 | 362